## Calculated conformers of N#CN1CC[C@@H](C=O)CC1=O (isolated molecules, atoms numbered as in the SMILES, hydrogens last, from a machine-learned potential, ±0.1 kcal/mol)

| conformer | shape | energy above the lowest (kcal/mol) |
| --- | --- | --- |
| 1 | C5-C6-C7-O8 -2° | 0.00 |
| 2 | C5-C6-C7-O8 -11° | 0.25 |
| 3 | C5-C6-C7-O8 111° | 0.38 |
| 4 | C5-C6-C7-O8 -3° | 2.13 |

19
N#CN1CC[C@@H](C=O)CC1=O conformer 1, 0.00 kcal/mol
N 1.7099 3.5404 -1.3476
C 1.3160 2.5339 -0.9302
N 0.7876 1.3624 -0.5221
C -0.4898 0.9705 -1.1501
C -0.8088 -0.4826 -0.8775
C -0.6772 -0.7636 0.6058
C -1.1192 -2.1569 0.9774
O -1.5609 -2.9547 0.1890
C 0.7750 -0.5584 1.0335
C 1.3697 0.7598 0.5977
O 2.3250 1.2545 1.1404
H -1.2805 1.6140 -0.7595
H -0.3967 1.1602 -2.2167
H -0.1309 -1.1344 -1.4303
H -1.8168 -0.6978 -1.2270
H -1.3098 -0.0721 1.1764
H -1.0032 -2.4217 2.0440
H 0.9098 -0.6183 2.1113
H 1.4008 -1.3352 0.5852

19
N#CN1CC[C@@H](C=O)CC1=O conformer 2, 0.25 kcal/mol
N 3.2774 -1.7804 1.3013
C 2.2517 -1.3135 1.0316
N 1.1063 -0.6772 0.7120
C 1.2497 0.7095 0.2202
C -0.0825 1.4319 0.2102
C -1.1657 0.5801 -0.4300
C -0.9131 0.3076 -1.8965
O -0.0711 0.8644 -2.5559
C -1.3403 -0.7194 0.3514
C -0.0598 -1.4434 0.6968
O -0.0394 -2.6113 0.9965
H 1.9527 1.2122 0.8806
H 1.6745 0.6834 -0.7812
H 0.0464 2.3642 -0.3362
H -0.3833 1.6751 1.2301
H -2.1228 1.1120 -0.4060
H -1.5804 -0.4456 -2.3543
H -1.8324 -0.5113 1.3030
H -1.9681 -1.4383 -0.1736

19
N#CN1CC[C@@H](C=O)CC1=O conformer 3, 0.38 kcal/mol
N -0.6275 -0.4977 -3.8518
C -0.5763 -0.4130 -2.6972
N -0.4183 -0.3669 -1.3591
C 0.9457 -0.6054 -0.8612
C 0.9391 -0.9015 0.6249
C 0.1460 0.1691 1.3776
C 0.8178 1.5063 1.1805
O 0.3432 2.4055 0.5322
C -1.2944 0.1772 0.8927
C -1.4826 0.1480 -0.6050
O -2.5115 0.4717 -1.1390
H 1.3550 -1.4442 -1.4194
H 1.5581 0.2729 -1.0767
H 1.9719 -0.9462 0.9722
H 0.4862 -1.8754 0.8128
H 0.1784 -0.0532 2.4472
H 1.8140 1.6108 1.6485
H -1.8076 -0.7080 1.2736
H -1.8373 1.0498 1.2471

19
N#CN1CC[C@@H](C=O)CC1=O conformer 4, 2.13 kcal/mol
N -1.9115 -2.5737 -2.2787
C -1.5076 -1.8097 -1.5063
N -1.0042 -0.9762 -0.5801
C -0.1142 -1.4939 0.4692
C 1.1279 -0.6220 0.5580
C 0.7765 0.8698 0.6468
C 1.4816 1.6933 -0.4161
O 2.2735 1.2584 -1.2111
C -0.7377 1.1309 0.5516
C -1.3692 0.3699 -0.5879
O -2.1027 0.8394 -1.4195
H 0.1435 -2.5149 0.2035
H -0.6569 -1.5202 1.4156
H 1.7400 -0.7802 -0.3292
H 1.7154 -0.9326 1.4203
H 1.1115 1.2940 1.5976
H 1.2144 2.7656 -0.4151
H -1.2211 0.8167 1.4783
H -0.9590 2.1855 0.4031